Acidities of COCC(N)CN, computed (gas phase, 298.15 K, machine-learned potential, ±1.8 kJ/mol):

ion formed,atom,deprotonation enthalpy (kJ/mol)
COCC([NH-])CN,N,1621
COCC(N)C[NH-],N,1636